Bond dissociation enthalpy by substituent, computed (isolated molecules, 298.15 K, ±0.02 eV)

{"substituent": "trimethylsilyl", "molecule": "CC(=O)OC(CC1CC1)[Si](C)(C)C", "product": "CC([O])=O + C[Si](C)(C)[CH]CC1CC1", "bond_dissociation_enthalpy_ev": 3.683}
{"substituent": "nitro", "molecule": "CC(=O)OC(CC1CC1)[N+](=O)[O-]", "product": "CC([O])=O + O=[N+]([O-])[CH]CC1CC1", "bond_dissociation_enthalpy_ev": 3.769}
{"substituent": "trifluoromethyl", "molecule": "CC(=O)OC(CC1CC1)C(F)(F)F", "product": "CC([O])=O + FC(F)(F)[CH]CC1CC1", "bond_dissociation_enthalpy_ev": 3.841}
{"substituent": "carboxymethyl", "molecule": "CC(=O)OC(CC(=O)O)CC1CC1", "product": "CC([O])=O + O=C(O)C[CH]CC1CC1", "bond_dissociation_enthalpy_ev": 3.938}
{"substituent": "mercapto", "molecule": "CC(=O)OC(S)CC1CC1", "product": "CC([O])=O + S[CH]CC1CC1", "bond_dissociation_enthalpy_ev": 3.686}

{"substituent": "methylthio", "molecule": "CSCCc1cccc(N(C)C)c1", "product": "CSCCc1[c]ccc(N(C)C)c1 + [H]", "bond_dissociation_enthalpy_ev": 4.924}
{"substituent": "ethyl", "molecule": "CCCCc1cccc(N(C)C)c1", "product": "CCCCc1[c]ccc(N(C)C)c1 + [H]", "bond_dissociation_enthalpy_ev": 4.922}
{"substituent": "methoxycarbonyl", "molecule": "COC(=O)CCc1cccc(N(C)C)c1", "product": "COC(=O)CCc1[c]ccc(N(C)C)c1 + [H]", "bond_dissociation_enthalpy_ev": 4.923}
{"substituent": "nitro", "molecule": "CN(C)c1cccc(CC[N+](=O)[O-])c1", "product": "CN(C)c1cc[c]c(CC[N+](=O)[O-])c1 + [H]", "bond_dissociation_enthalpy_ev": 4.930}
{"substituent": "bromo", "molecule": "CN(C)c1cccc(CCBr)c1", "product": "CN(C)c1cc[c]c(CCBr)c1 + [H]", "bond_dissociation_enthalpy_ev": 4.937}

{"substituent": "ethynyl", "molecule": "C#CCNC(=O)C(N)Cl", "product": "C#CCNC(=O)[C](N)Cl + [H]", "bond_dissociation_enthalpy_ev": 3.665}
{"substituent": "methyl", "molecule": "CCNC(=O)C(N)Cl", "product": "CCNC(=O)[C](N)Cl + [H]", "bond_dissociation_enthalpy_ev": 3.665}
{"substituent": "cyanomethyl", "molecule": "N#CCCNC(=O)C(N)Cl", "product": "N#CCCNC(=O)[C](N)Cl + [H]", "bond_dissociation_enthalpy_ev": 3.642}
{"substituent": "hydroxy", "molecule": "NC(Cl)C(=O)NCO", "product": "N[C](Cl)C(=O)NCO + [H]", "bond_dissociation_enthalpy_ev": 3.632}
{"substituent": "H", "molecule": "CNC(=O)C(N)Cl", "product": "CNC(=O)[C](N)Cl + [H]", "bond_dissociation_enthalpy_ev": 3.682}